# Bond strengths, calculated (isolated molecules, 298.15 K, ±0.02 eV)

## C=CCNS(C)(=O)=O

bond: radicals formed | bond dissociation enthalpy (eV)
C-H: [CH]=CCNS(C)(=O)=O + hydrogen atom, [H] | 4.843
C-H: C=[C]CNS(C)(=O)=O + hydrogen atom, [H] | 4.725
C-H: [CH2]S(=O)(=O)NCC=C + hydrogen atom, [H] | 4.489
N-H: C=CC[N]S(C)(=O)=O + hydrogen atom, [H] | 4.329
C-C: vinyl radical, [CH]=C + [CH2]NS(C)(=O)=O | 4.133
C-H: C=C[CH]NS(C)(=O)=O + hydrogen atom, [H] | 3.481
N-S: C=CC[NH] + C[S](=O)=O | 3.248
C-S: C=CCN[S](=O)=O + methyl radical, [CH3] | 3.213
C-N: allyl radical, [CH2]C=C + CS([NH])(=O)=O | 3.164

## C=CCS(=O)(=O)NCC(C)=O

C-H: [CH]=CCS(=O)(=O)NCC(C)=O + hydrogen atom, [H] | 4.847
C-H: C=[C]CS(=O)(=O)NCC(C)=O + hydrogen atom, [H] | 4.778
N-H: C=CCS(=O)(=O)[N]CC(C)=O + hydrogen atom, [H] | 4.546
C-C: vinyl radical, [CH]=C + [CH2]S(=O)(=O)NCC(C)=O | 4.494
C-H: [CH2]C(=O)CNS(=O)(=O)CC=C + hydrogen atom, [H] | 4.198
C-C: C=CCS(=O)(=O)NC[C]=O + methyl radical, [CH3] | 3.810
C-H: C=C[CH]S(=O)(=O)NCC(C)=O + hydrogen atom, [H] | 3.782
C-N: C=CCS([NH])(=O)=O + [CH2]C(C)=O | 3.662
C-H: C=CCS(=O)(=O)N[CH]C(C)=O + hydrogen atom, [H] | 3.627
C-C: [CH2]NS(=O)(=O)CC=C + acetyl radical, C[C]=O | 3.443
N-S: C=CC[S](=O)=O + CC(=O)C[NH] | 3.278
C-S: allyl radical, [CH2]C=C + CC(=O)CN[S](=O)=O | 2.636

## C=CCS(=O)(=O)NCC(C)C

C-H: [CH]=CCS(=O)(=O)NCC(C)C + hydrogen atom, [H] | 4.830
C-H: C=[C]CS(=O)(=O)NCC(C)C + hydrogen atom, [H] | 4.785
C-C: vinyl radical, [CH]=C + [CH2]S(=O)(=O)NCC(C)C | 4.480
C-H: [CH2]C(C)CNS(=O)(=O)CC=C + hydrogen atom, [H] | 4.406
N-H: C=CCS(=O)(=O)[N]CC(C)C + hydrogen atom, [H] | 4.349
C-H: C=CCS(=O)(=O)NC[C](C)C + hydrogen atom, [H] | 4.221
C-H: C=CCS(=O)(=O)N[CH]C(C)C + hydrogen atom, [H] | 4.096
C-N: C=CCS([NH])(=O)=O + [CH2]C(C)C | 3.908
C-C: C=CCS(=O)(=O)NC[CH]C + methyl radical, [CH3] | 3.888
C-H: C=C[CH]S(=O)(=O)NCC(C)C + hydrogen atom, [H] | 3.820
C-C: [CH2]NS(=O)(=O)CC=C + isopropyl radical, C[CH]C | 3.631
N-S: C=CC[S](=O)=O + CC(C)C[NH] | 3.260
C-S: allyl radical, [CH2]C=C + CC(C)CN[S](=O)=O | 2.595